Reaction enthalpies from bond strengths, computed (isolated molecules, 298.15 K, bond dissociation enthalpies in kJ/mol, machine-learned potential, ±2 kJ/mol):

Nc1nc(C(F)(F)F)cs1 + OO -> NO + Oc1nc(C(F)(F)F)cs1: ΔH -85.7 kJ/mol
  broken: N-C in Nc1nc(C(F)(F)F)cs1 449.8, O-O in OO 209.5
  formed: N-O in NO 265.9, C-O in Oc1nc(C(F)(F)F)cs1 479.1

C#CC1CCCC(C(C)=O)C1 + CCl -> C#CC1CCCC(C)C1 + CC(=O)Cl: ΔH -32.2 kJ/mol
  broken: C-C in C#CC1CCCC(C(C)=O)C1 344.2, C-Cl in CCl 349.7
  formed: C-C in C#CC1CCCC(C)C1 373.7, C-Cl in CC(=O)Cl 352.4

C=CC(CF)OC=CCC(=O)O + N -> C=CC(N)CF + O=C(O)CC=CO: ΔH -13.2 kJ/mol
  broken: C-O in C=CC(CF)OC=CCC(=O)O 200.6, N-H in N 448.6
  formed: C-N in C=CC(N)CF 307.4, O-H in O=C(O)CC=CO 355.0

FC(F)(F)CCCCc1ccccc1 + O -> OCCc1ccccc1 + CCC(F)(F)F: ΔH 45.3 kJ/mol
  broken: C-C in FC(F)(F)CCCCc1ccccc1 379.7, O-H in O 496.4
  formed: C-O in OCCc1ccccc1 400.5, C-H in CCC(F)(F)F 430.3